Calculated positions (Å), relaxed molecules. Atoms in the order of the SMILES, hydrogens last

CC(=O)OCOCOCc1ccco1

atom	x (Å)	y (Å)	z (Å)
C1	0.719	0.349	2.421
C2	0.141	1.524	1.694
O3	0.577	2.643	1.701
O4	-0.967	1.157	0.999
C5	-1.562	2.179	0.209
O6	-0.896	2.364	-1.000
C7	-1.270	1.471	-2.018
O8	-0.957	0.143	-1.737
C9	0.436	-0.082	-1.634
C10	0.630	-1.338	-0.866
C11	-0.223	-2.198	-0.264
C12	0.598	-3.198	0.357
C13	1.879	-2.861	0.079
O14	1.921	-1.721	-0.670
H15	1.540	0.682	3.045
H16	1.069	-0.388	1.698
H17	-0.051	-0.129	3.021
H18	-1.515	3.122	0.743
H19	-2.586	1.844	0.048
H20	-2.350	1.488	-2.168
H21	-0.748	1.828	-2.907
H22	0.883	-0.163	-2.630
H23	0.921	0.747	-1.112
H24	-1.295	-2.116	-0.253
H25	0.274	-4.051	0.926
H26	2.830	-3.299	0.318

Angles: C1–C2–O3 126°, C1–C2–O4 111°, O3–C2–O4 123°, C2–O4–C5 116°, O4–C5–O6 112°, C5–O6–C7 115°, O6–C7–O8 114°, C7–O8–C9 113°, O8–C9–C10 108°, C9–C10–C11 133°, C9–C10–O14 116°, C11–C10–O14 111°, C10–C11–C12 106°, C11–C12–C13 106°, C12–C13–O14 110°, C10–O14–C13 107°

C=CC[C@H]1O[C@H]1C(C)=O

atom	x (Å)	y (Å)	z (Å)
C1	-0.493	-3.171	-0.325
C2	-0.110	-1.899	-0.404
C3	-0.210	-0.922	0.730
C4	-1.194	0.165	0.394
O5	-1.083	1.419	1.073
C6	-0.812	1.383	-0.329
C7	0.605	1.612	-0.779
C8	1.575	2.186	0.213
O9	0.897	1.363	-1.927
H10	-0.891	-3.581	0.594
H11	-0.411	-3.836	-1.172
H12	0.283	-1.510	-1.337
H13	0.764	-0.477	0.934
H14	-0.535	-1.432	1.638
H15	-2.218	-0.169	0.266
H16	-1.553	1.859	-0.962
H17	2.559	2.254	-0.239
H18	1.228	3.175	0.513
H19	1.603	1.585	1.120

Angles: C1–C2–C3 124°, C2–C3–C4 110°, C3–C4–O5 118°, C3–C4–C6 123°, O5–C4–C6 59°, C4–O5–C6 62°, C4–C6–O5 59°, C4–C6–C7 121°, O5–C6–C7 118°, C6–C7–C8 118°, C6–C7–O9 119°, C8–C7–O9 123°